## Reaction enthalpies from bond strengths, computed (isolated molecules, 298.15 K, bond dissociation enthalpies in kJ/mol, ±1.8 kJ/mol)

CC(C)=NO + bromine (BrBr) → hydrogen bromide (Br) + CC(CBr)=NO: ΔH -38.8 kJ/mol
  broken: H-C in CC(C)=NO 371.6, Br-Br in bromine (BrBr) 192.5
  formed: H-Br in hydrogen bromide (Br) 364.7, C-Br in CC(CBr)=NO 238.2

CC(CCO)=NO + hydrogen ([H][H]) → CC(C)=NO + methanol (CO): ΔH -22.6 kJ/mol
  broken: C-C in CC(CCO)=NO 315.2, H-H in hydrogen ([H][H]) 435.4
  formed: C-H in CC(C)=NO 371.6, C-H in methanol (CO) 401.6